## Enthalpies of homolysis of O=C(O)C=CCl (calculated, isolated molecules, 298.15 K, machine-learned potential, ±1.8 kJ/mol)

| bond | radicals formed | enthalpy of homolysis (kJ/mol) |
| --- | --- | --- |
| C-H | O=C(O)[C]=CCl + hydrogen atom, [H] | 480.3 |
| O-H | [O]C(=O)C=CCl + hydrogen atom, [H] | 462.6 |
| C-H | O=C(O)C=[C]Cl + hydrogen atom, [H] | 459.7 |
| C-O | O=[C]C=CCl + hydroxyl radical, [OH] | 455.3 |
| C-C | O=[C]O + [CH]=CCl | 438.5 |
| C-Cl | [CH]=CC(=O)O + chlorine atom, [Cl] | 399.7 |